Proton affinities (computed, isolated molecules, 298.15 K, ±0.5 kcal/mol):

N#Cc1ccc(CCCCl)cc1

ion formed,atom,proton affinity (kcal/mol)
[NH+]#Cc1ccc(CCCCl)cc1,N,196.4

NC(=O)CCCB(O)O

ion formed,atom,proton affinity (kcal/mol)
NC(=[OH+])CCCB(O)O,O,219.6
NC(=O)CCCB(O)[OH2+],O,193.7

NC(=O)CCCC(N)=O

ion formed,atom,proton affinity (kcal/mol)
NC(=O)CCCC(N)=[OH+],O,229.9

NC(=O)CCCC1CC1

ion formed,atom,proton affinity (kcal/mol)
NC(=[OH+])CCCC1CC1,O,212.3

NC(=O)CCCCCO

ion formed,atom,proton affinity (kcal/mol)
NC(=[OH+])CCCCCO,O,225.7

NC(=O)CCCCCl

ion formed,atom,proton affinity (kcal/mol)
NC(=[OH+])CCCCCl,O,214.0

NC(=O)CCCCF

ion formed,atom,proton affinity (kcal/mol)
NC(=[OH+])CCCCF,O,216.4

NC(=O)CCCS

ion formed,atom,proton affinity (kcal/mol)
NC(=[OH+])CCCS,O,216.2

NC(=O)CCC[N+](=O)[O-]

ion formed,atom,proton affinity (kcal/mol)
NC(=[OH+])CCC[N+](=O)[O-],O,212.4

NC(=O)CCCc1ccc(N)cc1

ion formed,atom,proton affinity (kcal/mol)
NC(=[OH+])CCCc1ccc(N)cc1,O,222.1
NC(=O)CCCc1ccc([NH3+])cc1,N,215.9

NCCCC(=O)O

ion formed,atom,proton affinity (kcal/mol)
[NH3+]CCCC(=O)O,N,229.1

NCCCC=O

ion formed,atom,proton affinity (kcal/mol)
[NH3+]CCCC=O,N,228.2